Computed reaction thermochemistry (gas phase, 298.15 K, ±3 kJ/mol)

{"reaction": "NC(=O)C1NCCO1 + C (methane) = CC1NCCO1 + NC=O (formamide)", "delta_h_kj_per_mol": 24.3}
{"reaction": "NC(=O)C1NCCO1 + O (water) = N (ammonia) + O=C(O)C1NCCO1", "delta_h_kj_per_mol": 14.5}
{"reaction": "NC(=O)c1nccc(S)n1 + C (methane) = Cc1nccc(S)n1 + NC=O (formamide)", "delta_h_kj_per_mol": 19.4}
{"reaction": "NC(=O)c1nccc(S)n1 + ClCl (chlorine) = NC(=O)c1ncc(Cl)c(S)n1 + Cl (hydrogen chloride)", "delta_h_kj_per_mol": -114.8}
{"reaction": "COc1cccc(C(=O)NCS)c1 + ClCl (chlorine) = O=C(NCS)c1cccc(OCCl)c1 + Cl (hydrogen chloride)", "delta_h_kj_per_mol": -123.9}
{"reaction": "COc1cccc(C(=O)NCS)c1 + ClCl (chlorine) = COc1cc(Cl)cc(C(=O)NCS)c1 + Cl (hydrogen chloride)", "delta_h_kj_per_mol": -120.9}
{"reaction": "COCN(C)C(=O)CCc1ccccc1 + O[N+](=O)[O-] (nitric acid) = COCN(C)C(=O)CCc1ccccc1[N+](=O)[O-] + O (water)", "delta_h_kj_per_mol": -119.6}
{"reaction": "COCN(C)C(=O)CCc1ccccc1 + ClCl (chlorine) = COCN(C)C(=O)CCc1cccc(Cl)c1 + Cl (hydrogen chloride)", "delta_h_kj_per_mol": -125.4}
{"reaction": "c1nc2c(o1)NCO2 + ClCl (chlorine) = ClC1Nc2ocnc2O1 + Cl (hydrogen chloride)", "delta_h_kj_per_mol": -134.4}
{"reaction": "c1nc2c(o1)NCO2 + O[N+](=O)[O-] (nitric acid) = O=[N+]([O-])c1nc2c(o1)NCO2 + O (water)", "delta_h_kj_per_mol": -83.2}
{"reaction": "NC(=O)c1cc([N+](=O)[O-])on1 + O (water) = N (ammonia) + O=C(O)c1cc([N+](=O)[O-])on1", "delta_h_kj_per_mol": 25.4}
{"reaction": "NC(=O)c1cc([N+](=O)[O-])on1 + 3 [H][H] (hydrogen) = NC(=O)c1cc(N)on1 + 2 O (water)", "delta_h_kj_per_mol": -515.2}